Computed conformers (isolated molecules, atoms numbered as in the SMILES, hydrogens last, machine-learned potential, ±0.1 kcal/mol):

C=C[C@H](C)C[C@@H]([SiH3])C=C

conformer	shape	relative energy (kcal/mol)
1	C1-C2-C3-C4 -122°; C2-C3-C5-C6 -64°; C3-C5-C6-Si7 174°; C5-C6-C8-C9 131°	0.00
2	C1-C2-C3-C4 -123°; C2-C3-C5-C6 -63°; C3-C5-C6-Si7 172°; C5-C6-C8-C9 -22°	0.64
3	C1-C2-C3-C4 8°; C2-C3-C5-C6 -58°; C3-C5-C6-Si7 -180°; C5-C6-C8-C9 133°	1.18
4	C1-C2-C3-C4 110°; C2-C3-C5-C6 -69°; C3-C5-C6-Si7 174°; C5-C6-C8-C9 130°	1.41
5	C1-C2-C3-C4 -119°; C2-C3-C5-C6 -180°; C3-C5-C6-Si7 59°; C5-C6-C8-C9 -13°	1.70

C=CC(C=C)C[C@H](C=C)C(N)=O

conformer	shape	relative energy (kcal/mol)
1	C1-C2-C3-C4 -116°; C2-C3-C4-C5 10°; C2-C3-C6-C7 -62°; C3-C6-C7-C8 -63°; C6-C7-C8-C9 124°	0.00
2	C1-C2-C3-C4 120°; C2-C3-C4-C5 109°; C2-C3-C6-C7 -180°; C3-C6-C7-C8 48°; C6-C7-C8-C9 116°	1.33
3	C1-C2-C3-C4 16°; C2-C3-C4-C5 -112°; C2-C3-C6-C7 -163°; C3-C6-C7-C8 -169°; C6-C7-C8-C9 -111°	1.79
4	C1-C2-C3-C4 9°; C2-C3-C4-C5 -115°; C2-C3-C6-C7 177°; C3-C6-C7-C8 -56°; C6-C7-C8-C9 -100°	1.86
5	C1-C2-C3-C4 -118°; C2-C3-C4-C5 5°; C2-C3-C6-C7 69°; C3-C6-C7-C8 -159°; C6-C7-C8-C9 120°	2.18

C=CC(C=C)C[C@H](C=C)CC#N

conformer	shape	relative energy (kcal/mol)
1	C1-C2-C3-C4 -115°; C2-C3-C4-C5 -118°; C2-C3-C6-C7 -62°; C3-C6-C7-C8 -63°; C6-C7-C8-C9 126°	0.00
2	C1-C2-C3-C4 116°; C2-C3-C4-C5 -124°; C2-C3-C6-C7 55°; C3-C6-C7-C8 -179°; C6-C7-C8-C9 -5°	0.40
3	C1-C2-C3-C4 -114°; C2-C3-C4-C5 -117°; C2-C3-C6-C7 -64°; C3-C6-C7-C8 -70°; C6-C7-C8-C9 -13°	0.68
4	C1-C2-C3-C4 -116°; C2-C3-C4-C5 -120°; C2-C3-C6-C7 -63°; C3-C6-C7-C8 -68°; C6-C7-C8-C9 -18°	0.91
5	C1-C2-C3-C4 114°; C2-C3-C4-C5 -9°; C2-C3-C6-C7 55°; C3-C6-C7-C8 -176°; C6-C7-C8-C9 -1°	0.99

C=CC(C=C)C[C@H](C=C)CC(=O)O

conformer	shape	relative energy (kcal/mol)
1	C1-C2-C3-C4 -115°; C2-C3-C4-C5 8°; C2-C3-C6-C7 -61°; C3-C6-C7-C8 -70°; C6-C7-C8-C9 -14°	0.00
2	C1-C2-C3-C4 -121°; C2-C3-C4-C5 -105°; C2-C3-C6-C7 -173°; C3-C6-C7-C8 -179°; C6-C7-C8-C9 116°	1.26
3	C1-C2-C3-C4 -107°; C2-C3-C4-C5 8°; C2-C3-C6-C7 -59°; C3-C6-C7-C8 85°; C6-C7-C8-C9 -129°	1.62
4	C1-C2-C3-C4 -120°; C2-C3-C4-C5 7°; C2-C3-C6-C7 56°; C3-C6-C7-C8 -172°; C6-C7-C8-C9 117°	2.08
5	C1-C2-C3-C4 -108°; C2-C3-C4-C5 7°; C2-C3-C6-C7 -63°; C3-C6-C7-C8 76°; C6-C7-C8-C9 111°	2.10